Geometry, calculated (gas phase, Å, at the energy minimum)

19
C6H10O3
H -0.3727 0.4086 1.5958
O -0.2011 0.2796 -0.4561
H -0.8093 1.1849 -2.8268
H 3.0335 0.0658 1.3252
H 3.0874 -1.7779 1.4506
C 0.4358 -2.2190 0.9393
H 1.0501 1.2068 0.9119
H -2.1476 0.2360 -2.1820
H 1.0854 -3.0753 1.1026
H -2.4726 2.8071 -1.5426
H -0.3619 -2.2400 1.6839
H -0.0346 -2.3185 -0.0384
C 2.5112 -0.8795 1.2787
C -1.6253 1.1914 -2.1007
C -1.0255 1.2903 -0.7205
O -1.2757 2.1936 0.0395
C 0.4186 0.3232 0.8504
C 1.2035 -0.9360 1.0253
O -2.4991 2.2590 -2.3363
SMILES: C=C(C)COC(=O)CO

28
C12H13FO2
H 2.1103 1.8636 -0.8605
H 1.4375 -3.2622 -1.1022
C 0.4191 2.5155 -2.7478
H -0.8340 -2.2431 -0.9993
C 1.5507 -1.9681 2.0305
H -1.5321 2.8381 -0.2906
O -1.7179 0.8093 -0.6177
H 0.9695 0.6922 -0.1946
C 0.0888 2.1369 -1.5123
C -0.5920 -1.5076 1.0002
H 0.9825 2.3325 0.4273
F 3.1603 -3.1680 0.8143
C -1.9394 -0.8277 1.0478
C -1.7450 0.6318 0.7140
C 1.0973 -2.7412 -0.2200
C -1.3495 2.1229 -1.0910
C -0.1703 -2.1738 -0.1483
C 1.0992 1.7383 -0.4796
H -2.0056 2.3280 -1.9320
C 1.9333 -2.6246 0.8747
H -2.3679 -0.8868 2.0450
O -1.5778 1.5030 1.5279
H 1.4532 2.5756 -3.0573
C 0.2799 -1.4085 2.0839
H 2.2370 -1.8999 2.8611
H -2.6179 -1.2802 0.3284
H -0.0335 -0.8776 2.9729
H -0.3358 2.7817 -3.4750
SMILES: C=C(C)COC(=O)Cc1ccc(F)cc1

19
C5H9BO4
B 1.6024 -2.2092 0.2630
H 2.0470 -4.0464 -0.1266
C 0.1727 0.5992 0.3190
H -0.4276 1.6680 -1.4247
O -0.1375 0.1028 1.3813
H -2.2892 1.6804 1.0474
C -0.5869 1.7167 -0.3498
H 2.3823 -0.3667 1.2368
O 2.4237 -3.1703 -0.2383
C 2.1506 -0.7135 0.2277
O 1.2415 0.2467 -0.3846
H -0.0290 -1.7824 1.1826
H -0.1224 2.6430 0.0020
C -3.0077 1.7061 -0.9224
C -2.0429 1.7014 -0.0060
O 0.4033 -2.5511 0.7877
H -2.7798 1.7145 -1.9801
H -4.0494 1.7012 -0.6379
H 3.0490 -0.6405 -0.3770
SMILES: C=CCC(=O)OCB(O)O

18
C6H8O4
O -2.3012 3.1528 -0.9767
H 2.4995 -3.1582 0.3828
O 0.5660 1.0648 -0.5151
H 2.0215 -0.7782 0.3241
H -0.3854 -2.5145 1.1990
H -2.9456 3.4776 -0.3354
C 0.6351 -2.3209 0.8958
H -0.8226 1.3559 -2.0309
H 1.1710 -4.3550 0.8474
C 1.4790 -3.3307 0.6991
C -1.4026 2.4301 -0.2852
O -1.0321 -0.5150 -0.5132
C 0.0533 -0.1391 -0.1633
H 0.2362 2.7210 -1.6146
C -0.3407 1.8909 -1.2157
O -1.4415 2.2636 0.9002
H 0.9972 -0.3590 1.6801
C 1.0131 -0.8858 0.7214
SMILES: C=CCC(=O)OCC(=O)O

21
C7H10O4
H 1.9082 -1.7406 -1.2428
H 1.3596 -5.1158 0.2079
C -1.7939 3.6336 1.2337
H -1.8895 3.0093 2.1176
H -0.9149 4.2645 1.3329
O -0.8392 -0.9867 0.1981
C 0.2029 -0.8131 -0.3736
H 2.1173 -1.1186 0.3806
C 1.1431 -3.0255 0.3035
C 1.5776 -4.1587 -0.2422
C -0.6180 1.1857 -1.2238
H -2.6842 4.2331 1.0873
H -0.4138 1.8491 -2.0598
C 1.4314 -1.6743 -0.2661
H -1.5876 0.7124 -1.3600
H 2.1612 -4.1574 -1.1536
O 0.4270 0.2329 -1.2023
H 0.5496 -3.0480 1.2081
C -0.6340 1.9897 0.0587
O 0.1837 1.9145 0.9336
O -1.6865 2.8141 0.0621
SMILES: C=CCC(=O)OCC(=O)OC

20
C7H10O3
H -0.8484 -1.6912 1.1845
H 3.5813 2.5227 1.0002
H 2.5341 0.6030 -0.0446
C 1.5979 2.5087 0.2895
H -3.6073 -2.1465 -1.3354
H -2.7680 -3.2717 -0.2328
C 0.4479 0.2931 0.2173
C 2.6522 3.0646 0.8813
H 1.5120 1.1416 -1.3598
C -0.4970 -1.8224 0.1609
H -3.3812 -1.7407 0.3785
O 0.6299 -1.0085 -0.1002
C 1.6041 1.1234 -0.2700
C -1.6352 -1.5349 -0.8058
O -1.4868 -0.7999 -1.7506
H 0.6736 3.0629 0.1916
O -0.5235 0.6979 0.7977
H 2.6139 4.0746 1.2609
C -2.9324 -2.2253 -0.4896
H -0.1672 -2.8514 0.0263
SMILES: C=CCC(=O)OCC(C)=O